Torsional energies (computed, isolated molecules, the rest relaxed at each angle, atoms numbered as in the SMILES, hydrogens last, from a machine-learned potential, ±0.1 kcal/mol):

C=CC(C)C

C1-C2-C3-C4 angle (degrees): energy (kcal/mol)
0: 0.2
30: 1.2
60: 2.2
90: 0.8
120: 0.0
150: 1.0
180: 2.2
210: 1.0
240: 0.0
270: 0.8
300: 2.2
330: 1.2

C=C[C@@H]1C[C@@H]1C#CC

0: 1.6
30: 2.1
60: 3.3
90: 3.2
120: 2.7
150: 3.1
180: 1.5
210: 0.0
240: 0.7
270: 2.4
300: 2.3
330: 1.4

NCC=O

N1-C2-C3-O4 angle (degrees): energy (kcal/mol)
0: 0.0
30: 1.3
60: 3.2
90: 2.8
120: 2.1
150: 2.1
180: 2.2
210: 2.1
240: 2.1
270: 2.8
300: 3.2
330: 1.3

Cc1ccnc(O)c1

N5-C6-O7-H14 angle (degrees): energy (kcal/mol)
0: 0.0
30: 1.9
60: 5.9
90: 8.7
120: 8.4
150: 6.2
180: 5.1
210: 6.2
240: 8.4
270: 8.7
300: 5.9
330: 1.9

O=C1CCC[C@@H]1c1ccncc1

C5-C6-C7-C8 angle (degrees): energy (kcal/mol)
0: 0.0
30: 0.6
60: 0.8
90: 0.3
120: 0.2
150: 0.4
180: 0.0
210: 0.7
240: 0.8
270: 0.3
300: 0.2
330: 0.4

C=C(C)C1=CCCC1

C1-C2-C4-C5 angle (degrees): energy (kcal/mol)
0: 4.2
30: 3.2
60: 3.5
90: 5.3
120: 4.7
150: 1.3
180: 0.0
210: 1.3
240: 4.7
270: 5.3
300: 3.5
330: 3.2